Conformers, calculated (gas phase, atoms numbered as in the SMILES, hydrogens last, machine-learned potential, ±0.1 kcal/mol)

C[S@](=O)C[C@@H](N=O)c1ccc(C(F)(F)F)cc1

conformer,shape,ΔE (kcal/mol)
1,C1-S2-C4-C5 88°; S2-C4-C5-N6 162°; C4-C5-N6-O7 7°; C4-C5-C8-C9 -67°; C10-C11-C12-F13 -151°,0.00
2,C1-S2-C4-C5 174°; S2-C4-C5-N6 75°; C4-C5-N6-O7 10°; C4-C5-C8-C9 -66°; C10-C11-C12-F13 -31°,0.35
3,C1-S2-C4-C5 88°; S2-C4-C5-N6 169°; C4-C5-N6-O7 -97°; C4-C5-C8-C9 -67°; C10-C11-C12-F13 142°,0.48
4,C1-S2-C4-C5 169°; S2-C4-C5-N6 121°; C4-C5-N6-O7 -6°; C4-C5-C8-C9 -92°; C10-C11-C12-F13 55°,1.54
5,C1-S2-C4-C5 80°; S2-C4-C5-N6 88°; C4-C5-N6-O7 16°; C4-C5-C8-C9 123°; C10-C11-C12-F13 32°,1.86

O=C1NC(=O)[C@@H](CCl)[C@H]1Cl

conformer,shape,ΔE (kcal/mol)
1,C4-C6-C7-Cl8 -173°,0.00
2,C4-C6-C7-Cl8 56°,0.83
3,C4-C6-C7-Cl8 -81°,2.77
4,C4-C6-C7-Cl8 -66°,3.59

15
O=C1NC(=O)[C@@H](CCl)[C@H]1Cl conformer 1, 0.00 kcal/mol
O -3.0389 0.1024 0.4106
C -1.8510 0.2324 0.3114
N -1.1275 1.3775 0.6007
C 0.2147 1.3036 0.2716
O 1.0446 2.1404 0.5073
C 0.4064 -0.0035 -0.4893
C 1.7696 -0.6101 -0.2665
Cl 1.9920 -2.0145 -1.3395
C -0.8304 -0.8218 -0.1184
Cl -0.5678 -1.8631 1.3045
H -1.5449 2.1950 1.0159
H 0.3121 0.2570 -1.5480
H 2.5402 0.1161 -0.5016
H 1.8916 -0.9583 0.7534
H -1.2110 -1.4531 -0.9121

15
O=C1NC(=O)[C@@H](CCl)[C@H]1Cl conformer 2, 0.83 kcal/mol
O 1.8521 0.4116 2.1299
C 1.3091 0.2611 1.0738
N 1.5615 -0.7511 0.1600
C 0.6684 -0.8144 -0.8909
O 0.6851 -1.6205 -1.7825
C -0.3615 0.2935 -0.6850
C -1.7066 -0.3288 -0.3503
Cl -1.6091 -1.4072 1.0666
C 0.2768 1.1664 0.4016
Cl -0.8175 1.9324 1.5484
H 2.2613 -1.4588 0.3184
H -0.4827 0.8410 -1.6194
H -2.4384 0.4378 -0.1183
H -2.0407 -0.9345 -1.1866
H 0.8421 1.9715 -0.0657

15
O=C1NC(=O)[C@@H](CCl)[C@H]1Cl conformer 3, 2.77 kcal/mol
O -0.6616 3.0077 0.2883
C -0.3459 1.8510 0.3384
N 0.2257 1.1998 1.4130
C 0.5675 -0.1252 1.1683
O 0.9306 -0.9125 1.9969
C 0.4107 -0.3398 -0.3336
C -0.0056 -1.7456 -0.7221
Cl 1.3945 -2.8432 -0.7222
C -0.5220 0.7966 -0.7544
Cl -2.2392 0.3094 -0.7261
H 0.3338 1.6318 2.3166
H 1.3902 -0.1300 -0.7724
H -0.7345 -2.1499 -0.0278
H -0.4206 -1.7574 -1.7251
H -0.3236 1.2072 -1.7378

15
O=C1NC(=O)[C@@H](CCl)[C@H]1Cl conformer 4, 3.59 kcal/mol
O 2.6868 -0.8420 -0.5039
C 1.5506 -0.7288 -0.1404
N 1.1131 -0.6095 1.1656
C -0.2546 -0.3980 1.3006
O -0.8560 -0.4161 2.3379
C -0.7976 -0.1168 -0.0995
C -0.9180 1.3877 -0.3237
Cl -2.1335 2.1142 0.7465
C 0.2798 -0.7509 -0.9925
Cl 0.5325 -0.0182 -2.5767
H 1.7269 -0.7165 1.9577
H -1.7725 -0.5827 -0.2186
H 0.0287 1.8916 -0.1394
H -1.2270 1.5847 -1.3437
H 0.0409 -1.7986 -1.1699